**Conformers, calculated (isolated molecules, atoms numbered as in the SMILES, hydrogens last, ±0.4 kJ/mol)**

CN(C)/C=C\c1cccs1

{"conformer": "1", "shape": "C1-N2-C4-C5 150°; C4-C5-C6-C7 177°", "relative_energy_kj_per_mol": 0.00}
{"conformer": "2", "shape": "C1-N2-C4-C5 2°; C4-C5-C6-C7 60°", "relative_energy_kj_per_mol": 4.61}
{"conformer": "3", "shape": "C1-N2-C4-C5 37°; C4-C5-C6-C7 -125°", "relative_energy_kj_per_mol": 7.74}

COC(=O)/C=C/C(C)(C)C

{"conformer": "1", "shape": "C1-O2-C3-O4 0°; O2-C3-C5-C6 -180°; C5-C6-C7-C8 121°", "relative_energy_kj_per_mol": 0.00}
{"conformer": "2", "shape": "C1-O2-C3-O4 0°; O2-C3-C5-C6 1°; C5-C6-C7-C8 0°", "relative_energy_kj_per_mol": 2.62}

COC(=O)/C=C\C(C)(C)C

{"conformer": "1", "shape": "C1-O2-C3-O4 0°; O2-C3-C5-C6 179°; C5-C6-C7-C8 62°", "relative_energy_kj_per_mol": 0.00}
{"conformer": "2", "shape": "C1-O2-C3-O4 -3°; O2-C3-C5-C6 -59°; C5-C6-C7-C8 90°", "relative_energy_kj_per_mol": 9.27}
{"conformer": "3", "shape": "C1-O2-C3-O4 0°; O2-C3-C5-C6 104°; C5-C6-C7-C8 -2°", "relative_energy_kj_per_mol": 9.61}

COC(=O)/C=C/C1CCC1

{"conformer": "1", "shape": "C1-O2-C3-O4 0°; O2-C3-C5-C6 179°; C5-C6-C7-C8 -129°", "relative_energy_kj_per_mol": 0.00}
{"conformer": "2", "shape": "C1-O2-C3-O4 0°; O2-C3-C5-C6 0°; C5-C6-C7-C8 -128°", "relative_energy_kj_per_mol": 2.48}
{"conformer": "3", "shape": "C1-O2-C3-O4 0°; O2-C3-C5-C6 -1°; C5-C6-C7-C8 51°", "relative_energy_kj_per_mol": 10.39}

COC(=O)/C=C\C1CCC1

{"conformer": "1", "shape": "C1-O2-C3-O4 0°; O2-C3-C5-C6 -179°; C5-C6-C7-C8 130°", "relative_energy_kj_per_mol": 0.00}
{"conformer": "2", "shape": "C1-O2-C3-O4 0°; O2-C3-C5-C6 173°; C5-C6-C7-C8 125°", "relative_energy_kj_per_mol": 0.14}
{"conformer": "3", "shape": "C1-O2-C3-O4 0°; O2-C3-C5-C6 -173°; C5-C6-C7-C8 -91°", "relative_energy_kj_per_mol": 6.14}
{"conformer": "4", "shape": "C1-O2-C3-O4 1°; O2-C3-C5-C6 15°; C5-C6-C7-C8 147°", "relative_energy_kj_per_mol": 6.92}
{"conformer": "5", "shape": "C1-O2-C3-O4 0°; O2-C3-C5-C6 -3°; C5-C6-C7-C8 83°", "relative_energy_kj_per_mol": 12.28}

COC(=O)/C=C/C=[N+]=[N-]

{"conformer": "1", "shape": "C1-O2-C3-O4 0°; O2-C3-C5-C6 -180°; C5-C6-C7-N8 -180°", "relative_energy_kj_per_mol": 0.00}
{"conformer": "2", "shape": "C1-O2-C3-O4 0°; O2-C3-C5-C6 -180°; C5-C6-C7-N8 0°", "relative_energy_kj_per_mol": 0.40}
{"conformer": "3", "shape": "C1-O2-C3-O4 0°; O2-C3-C5-C6 0°; C5-C6-C7-N8 -180°", "relative_energy_kj_per_mol": 3.28}
{"conformer": "4", "shape": "C1-O2-C3-O4 0°; O2-C3-C5-C6 -1°; C5-C6-C7-N8 -1°", "relative_energy_kj_per_mol": 8.84}